## Isomers of C58 with a closed shell (from a machine-learned potential, ±17 kJ/mol), calculated

cage,pairs of pentagons that share an edge,roundness (shortest over longest axis),energy above the lowest C58 cage with a closed shell (kJ/mol)
C58 no. 1189,5,0.83,92
C58 no. 1128,6,0.74,177
C58 no. 919,6,0.77,180
C58 no. 1131,6,0.81,227
C58 no. 870,7,0.71,301
C58 no. 810,7,0.71,305
C58 no. 772,7,0.71,317
C58 no. 1033,7,0.71,340
C58 no. 999,7,0.74,345
C58 no. 750,8,0.81,346
C58 no. 971,7,0.69,353
C58 no. 1006,7,0.72,368
C58 no. 1009,7,0.72,380
C58 no. 230,9,0.67,432
C58 no. 280,8,0.64,435
C58 no. 434,9,0.76,448
C58 no. 806,8,0.67,460
C58 no. 393,9,0.70,465
C58 no. 508,9,0.64,470
C58 no. 585,8,0.68,486
C58 no. 156,9,0.63,497
C58 no. 560,9,0.73,499
C58 no. 58,10,0.63,542
C58 no. 457,10,0.69,545
C58 no. 690,9,0.68,557
C58 no. 73,10,0.62,578
C58 no. 184,10,0.63,585
C58 no. 375,9,0.62,597
C58 no. 56,10,0.59,598
C58 no. 200,12,0.69,630